# Reaction energies, computed (gas phase, 298.15 K, machine-learned potential, ±0.04 eV)

{"reaction": "COCN(C)C(=O)Cc1ccncc1 + nitric acid (O[N+](=O)[O-]) = COCN(C)C(=O)Cc1ccnc([N+](=O)[O-])c1 + water (O)", "heat_of_reaction_ev": -1.266}
{"reaction": "COCN(C)C(=O)Cc1ccncc1 + nitric acid (O[N+](=O)[O-]) = COCN(C)C(=O)Cc1ccncc1[N+](=O)[O-] + water (O)", "heat_of_reaction_ev": -1.233}
{"reaction": "COCN(C)C(=O)Cc1ccncc1 + chlorine (ClCl) = COCN(C)C(=O)Cc1ccncc1Cl + hydrogen chloride (Cl)", "heat_of_reaction_ev": -1.249}
{"reaction": "COCN(C)C(=O)Cc1ccncc1 + chlorine (ClCl) = CN(COCCl)C(=O)Cc1ccncc1 + hydrogen chloride (Cl)", "heat_of_reaction_ev": -1.329}
{"reaction": "Cc1ccc2nc(C(C)(C)C)[nH]c2c1 + methane (C) = ethane (CC) + Cc1ccc2nc(C(C)C)[nH]c2c1", "heat_of_reaction_ev": 0.213}
{"reaction": "Cc1ccc2nc(C(C)(C)C)[nH]c2c1 + nitric acid (O[N+](=O)[O-]) = Cc1cc([N+](=O)[O-])c2nc(C(C)(C)C)[nH]c2c1 + water (O)", "heat_of_reaction_ev": -1.176}
{"reaction": "Cc1ccc2nc(C(C)(C)C)[nH]c2c1 + chlorine (ClCl) = Cc1ccc2nc(C(C)(C)C)[nH]c2c1Cl + hydrogen chloride (Cl)", "heat_of_reaction_ev": -1.345}
{"reaction": "Cc1ccc2nc(C(C)(C)C)[nH]c2c1 + chlorine (ClCl) = Cc1ccc2nc(C(C)(C)CCl)[nH]c2c1 + hydrogen chloride (Cl)", "heat_of_reaction_ev": -1.266}
{"reaction": "CSC1CC(Cc2ccccc2)CCC1=O + hydrogen ([H][H]) = CSC1CC(Cc2ccccc2)CCC1O", "heat_of_reaction_ev": -0.713}
{"reaction": "CSC1CC(Cc2ccccc2)CCC1=O + nitric acid (O[N+](=O)[O-]) = CSC1CC(Cc2cccc([N+](=O)[O-])c2)CCC1=O + water (O)", "heat_of_reaction_ev": -1.241}
{"reaction": "CSC1CC(Cc2ccccc2)CCC1=O + chlorine (ClCl) = CSC1CC(Cc2cccc(Cl)c2)CCC1=O + hydrogen chloride (Cl)", "heat_of_reaction_ev": -1.283}
{"reaction": "CSC1CC(Cc2ccccc2)CCC1=O + hydroxylamine (NO) = CSC1CC(Cc2ccccc2)CCC1=NO + water (O)", "heat_of_reaction_ev": -0.427}
{"reaction": "CC(=O)NCc1ccc(N)cc1 + nitric acid (O[N+](=O)[O-]) = CC(=O)NCc1ccc(N)cc1[N+](=O)[O-] + water (O)", "heat_of_reaction_ev": -1.358}
{"reaction": "CC(=O)NCc1ccc(N)cc1 + nitric acid (O[N+](=O)[O-]) = CC(=O)NCc1ccc(N)c([N+](=O)[O-])c1 + water (O)", "heat_of_reaction_ev": -1.430}
{"reaction": "CC(=O)NCc1ccc(N)cc1 + methane (C) = ethane (CC) + Nc1ccc(CNC=O)cc1", "heat_of_reaction_ev": 0.382}
{"reaction": "CC(=O)NCc1ccc(N)cc1 + water (O) = acetic acid (CC(=O)O) + NCc1ccc(N)cc1", "heat_of_reaction_ev": 0.271}
{"reaction": "CS(=O)(=O)c1ccc(C=O)nn1 + methane (C) = formaldehyde (C=O) + Cc1ccc(S(C)(=O)=O)nn1", "heat_of_reaction_ev": 0.350}
{"reaction": "CS(=O)(=O)c1ccc(C=O)nn1 + chlorine (ClCl) = CS(=O)(=O)c1nnc(C=O)cc1Cl + hydrogen chloride (Cl)", "heat_of_reaction_ev": -1.056}
{"reaction": "CS(=O)(=O)c1ccc(C=O)nn1 + nitric acid (O[N+](=O)[O-]) = CS(=O)(=O)c1nnc(C=O)cc1[N+](=O)[O-] + water (O)", "heat_of_reaction_ev": -0.702}
{"reaction": "CS(=O)(=O)c1ccc(C=O)nn1 + hydroxylamine (NO) = CS(=O)(=O)c1ccc(C=NO)nn1 + water (O)", "heat_of_reaction_ev": -0.647}